Reaction energies (calculated, gas phase, 298.15 K, from a machine-learned potential, ±3 kJ/mol)

reaction: type | heat of reaction (kJ/mol) | Gibbs energy of reaction (kJ/mol)
C=Cc1cnc(-c2ccccc2)nc1 + Br = BrCCc1cnc(-c2ccccc2)nc1: addition of hydrogen bromide to the C=C bond | -61 | -16
C=Cc1cnc(-c2ccccc2)nc1 + BrBr = BrCC(Br)c1cnc(-c2ccccc2)nc1: addition of bromine to the C=C bond | -107 | -57
C=Cc1cnc(-c2ccccc2)nc1 + [H][H] = CCc1cnc(-c2ccccc2)nc1: hydrogenation of the C=C bond | -120 | -84
C=Cc1cnc(-c2ccccc2)nc1 + O = CC(O)c1cnc(-c2ccccc2)nc1: addition of water to the C=C bond | -39 | 8
C=Cc1cnc(C(C)=O)nc1 + CN = C=Cc1cnc(C(C)=NC)nc1 + O: imine formation with methylamine | -6 | -2
C=Cc1cnc(C(C)=O)nc1 + NO = C=Cc1cnc(C(C)=NO)nc1 + O: oxime formation | -54 | -44
C=Cc1cnc(C(C)=O)nc1 + CO = C=Cc1cnc(C(C)(O)OC)nc1: addition of methanol to the carbonyl group | -51 | 6
C=Cc1cnc(C(C)=O)nc1 + O = CC(=O)c1ncc(C(C)O)cn1: addition of water to the C=C bond | -40 | 7